Calculated positions (Å) and forces (kcal/mol/Å, ±0.2), distorted molecules. Atoms in the order of the SMILES, hydrogens last

## C=C(CO/C=C/C1CCC1)C(F)(F)F

Energy above the relaxed shape: 7.3 kcal/mol

atom x y z Fx Fy Fz
C1 2.886 0.247 0.616 -0.1 0.6 -1.1
C2 2.500 0.821 -0.517 0.3 -0.1 1.0
C3 1.949 0.079 -1.709 0.1 -0.1 -0.7
O4 1.657 -1.270 -1.431 0.1 -0.1 0.2
C5 0.483 -1.523 -0.784 0.2 0.4 0.2
C6 -0.396 -0.646 -0.293 1.3 -1.2 -1.0
C7 -1.647 -1.077 0.383 17.2 -1.7 -9.3
C8 -2.999 -0.472 -0.073 9.6 -13.5 -19.4
C9 -3.388 -0.554 1.369 -70.3 97.2 41.1
C10 -1.957 -0.530 1.800 21.5 -14.0 1.4
C11 2.585 2.305 -0.702 0.3 0.0 0.3
F12 3.263 2.614 -1.819 -0.1 0.0 0.0
F13 3.179 2.932 0.311 0.0 -0.3 -0.2
F14 1.360 2.842 -0.838 -0.2 0.0 -0.1
H15 2.796 -0.822 0.735 0.0 -0.1 0.2
H16 3.285 0.831 1.430 0.0 -0.1 0.1
H17 1.062 0.589 -2.094 0.1 0.0 0.0
H18 2.697 0.064 -2.501 -0.3 0.1 0.2
H19 0.328 -2.590 -0.701 0.1 -0.1 -0.2
H20 -0.219 0.421 -0.355 0.1 0.1 0.0
H21 -1.718 -2.167 0.387 -0.3 0.2 0.1
H22 -3.587 -1.032 -0.797 1.3 0.0 -1.4
H23 -2.854 0.545 -0.440 -1.8 0.4 4.0
H24 -4.036 0.373 1.757 27.7 -42.9 -16.5
H25 -3.962 -1.395 1.661 -4.3 -25.4 1.7
H26 -1.667 -1.140 2.652 2.0 -0.3 -0.1
H27 -1.541 0.470 1.918 -4.3 0.8 -0.6

## C=C(CO/C=C\C(C)=O)[C@@H]1CO1

Energy above the relaxed shape: 26.7 kcal/mol

atom x y z Fx Fy Fz
C1 -2.291 -1.069 1.678 0.8 1.5 1.6
C2 -1.784 -0.211 0.792 0.6 -2.8 2.2
C3 -1.734 -0.508 -0.674 -65.8 22.8 5.3
O4 -0.573 -0.173 -1.270 141.9 -91.9 20.1
C5 0.452 -1.320 -0.764 -21.1 59.8 -30.5
C6 1.787 -1.240 -0.857 -19.0 5.5 -1.9
C7 2.605 -0.118 -1.351 5.9 9.4 -3.8
C8 1.941 1.155 -1.811 0.0 -1.8 0.9
O9 3.818 -0.234 -1.370 -3.2 -2.4 1.0
C10 -1.219 1.102 1.194 -0.2 -0.7 -0.7
C11 0.059 1.192 1.907 -1.0 0.2 -0.3
O12 -1.184 1.388 2.585 0.6 0.4 0.9
H13 -2.333 -0.813 2.727 -0.6 -0.3 -0.1
H14 -2.676 -2.028 1.363 0.0 -0.6 -0.3
H15 -2.108 -1.513 -0.879 2.9 -2.7 -1.7
H16 -2.323 0.209 -1.244 -31.1 -2.5 10.3
H17 -0.015 -2.207 -0.346 -10.5 8.9 -4.7
H18 2.352 -2.100 -0.527 0.0 -1.6 1.4
H19 1.315 1.564 -1.020 -0.4 -0.4 -0.1
H20 2.712 1.865 -2.091 0.3 -0.3 -0.1
H21 1.285 0.953 -2.656 -0.5 -0.2 0.1
H22 -1.502 1.945 0.569 0.2 -0.2 0.1
H23 0.669 2.080 1.803 0.2 0.3 0.2
H24 0.573 0.273 2.157 0.1 -0.2 0.2

## C=C/C=C(\C=O)CC(=O)O

Energy above the relaxed shape: 14.0 kcal/mol

atom x y z Fx Fy Fz
C1 -0.699 0.373 3.378 0.3 2.6 3.2
C2 -0.618 -0.314 2.231 3.5 -1.1 -10.5
C3 0.105 0.205 1.085 5.0 -43.0 -77.6
C4 0.262 -0.429 -0.248 -22.4 78.3 176.2
C5 -0.344 -1.675 -0.465 -5.8 -24.8 -21.4
O6 -0.160 -2.209 -1.539 -4.7 -21.8 -16.9
C7 1.024 0.277 -1.230 18.5 2.7 -42.0
C8 0.125 0.734 -2.353 1.0 3.1 -8.1
O9 -1.064 0.887 -2.282 1.3 -0.5 0.7
O10 0.834 0.994 -3.469 0.1 0.4 0.0
H11 -0.222 1.339 3.484 -0.1 -0.3 0.1
H12 -1.242 -0.012 4.229 0.1 0.0 -0.2
H13 -1.106 -1.275 2.160 -0.2 -0.3 -0.2
H14 0.574 1.172 1.241 0.9 -1.0 -3.2
H15 -0.968 -2.164 0.296 2.4 4.8 1.9
H16 1.560 1.154 -0.864 -3.1 -2.7 4.8
H17 1.758 -0.409 -1.649 3.7 3.2 -6.2
H18 0.198 1.295 -4.129 -0.3 0.3 -0.5

## C=C/C=C\C(=O)c1ccc(Cl)cc1

Energy above the relaxed shape: 3.9 kcal/mol

atom x y z Fx Fy Fz
C1 1.211 -4.552 0.571 0.8 -0.6 -0.1
C2 1.078 -3.246 0.305 0.5 0.9 0.1
C3 -0.226 -2.672 0.031 -0.1 -1.0 0.1
C4 -0.521 -1.387 -0.249 0.0 1.0 -0.2
C5 0.468 -0.292 -0.366 -0.2 0.0 0.2
O6 1.653 -0.499 -0.568 0.0 0.1 0.0
C7 -0.027 1.115 -0.243 0.6 0.3 -0.4
C8 0.821 2.144 -0.659 0.5 -0.1 0.0
C9 0.434 3.469 -0.549 0.1 -0.9 -0.3
C10 -0.812 3.765 -0.006 -2.5 2.2 1.2
Cl11 -1.300 5.417 0.140 0.2 0.0 -0.2
C12 -1.668 2.763 0.424 -53.8 13.5 23.8
C13 -1.272 1.437 0.298 -2.8 -0.3 1.4
H14 2.178 -4.988 0.777 -0.4 0.1 0.0
H15 0.354 -5.212 0.579 -0.2 -0.1 0.1
H16 1.938 -2.593 0.281 -0.5 -0.4 0.0
H17 -1.056 -3.369 0.082 0.0 0.1 -0.1
H18 -1.559 -1.129 -0.403 -0.2 0.0 0.1
H19 1.787 1.882 -1.066 -0.3 0.1 0.1
H20 1.082 4.269 -0.875 -0.1 0.1 0.1
H21 -2.723 3.045 0.893 58.0 -15.2 -25.7
H22 -1.937 0.661 0.648 0.4 0.1 -0.1

## CC(=O)C/C=C/CS

Energy above the relaxed shape: 6.5 kcal/mol

atom x y z Fx Fy Fz
C1 3.175 -0.460 0.381 2.5 41.2 22.3
C2 1.828 0.276 0.428 10.1 -21.3 9.3
O3 1.735 1.446 0.193 -0.6 21.4 -5.8
C4 0.616 -0.561 0.808 -1.8 -27.9 -62.4
C5 -0.693 0.122 0.552 -8.3 -46.2 -41.7
C6 -1.629 -0.356 -0.321 10.5 41.3 46.2
C7 -2.919 0.390 -0.544 27.1 2.6 -11.8
S8 -3.055 0.866 -2.311 4.8 5.7 5.7
H9 3.995 0.311 0.306 -20.2 -22.0 1.0
H10 3.162 -1.086 -0.475 4.3 -16.2 -18.2
H11 3.298 -1.067 1.285 0.8 1.3 -6.0
H12 0.728 -0.851 1.812 3.6 -9.7 34.2
H13 0.679 -1.532 0.181 -2.8 30.7 23.1
H14 -0.813 1.044 1.028 -9.6 30.2 14.2
H15 -1.505 -1.285 -0.822 4.1 -13.9 -9.4
H16 -3.012 1.257 0.109 1.9 -1.1 -2.9
H17 -3.744 -0.258 -0.374 -19.4 -11.7 2.5
H18 -1.900 1.567 -2.339 -7.1 -4.3 -0.2

## C[S@@](=O)CCCCF

Energy above the relaxed shape: 15.7 kcal/mol

atom x y z Fx Fy Fz
C1 3.003 0.311 -0.450 -35.7 -5.3 2.5
S2 1.348 -0.258 -1.072 12.7 57.0 -37.6
O3 1.100 -1.589 -0.568 -4.4 -44.2 25.3
C4 0.290 0.918 -0.139 49.2 6.2 0.4
C5 -1.155 0.849 -0.439 13.8 -37.2 -61.3
C6 -1.782 -0.504 -0.208 -27.3 -51.9 -30.3
C7 -1.669 -1.088 1.162 97.8 56.0 -3.9
F8 -2.021 -0.104 2.057 -13.2 8.2 19.4
H9 2.925 0.183 0.617 5.1 0.0 11.8
H10 3.729 -0.398 -0.850 -0.3 11.6 -4.0
H11 3.095 1.376 -0.689 9.0 -10.8 -5.0
H12 0.732 1.930 -0.269 -8.3 -12.9 -2.9
H13 0.468 0.629 0.870 4.4 -2.8 24.8
H14 -1.603 1.518 0.189 -32.4 45.7 30.4
H15 -1.295 1.126 -1.513 -5.4 -0.4 19.8
H16 -2.884 -0.449 -0.362 15.2 4.9 -10.1
H17 -1.368 -1.309 -0.911 -14.6 28.2 17.3
H18 -0.591 -1.323 1.377 -19.4 2.1 -3.7
H19 -2.186 -1.940 1.342 -46.4 -54.7 6.9